Electron affinities of radicals (calculated, isolated molecules, 298.15 K, ±0.02 eV):

| radical | anion | electron affinity (eV) |
| --- | --- | --- |
| CC(C)(C#N)C[NH] | CC(C)(C#N)C[NH-] | 1.420 |
| CC(C)(C#N)C[O] | CC(C)(C#N)C[O-] | 2.568 |
| CC(C)(C#N)[CH]S(C)(=O)=O | CC(C)(C#N)[CH-]S(C)(=O)=O | 2.645 |
| [CH2]S(=O)(=O)CC(C)(C)C#N | [CH2-]S(=O)(=O)CC(C)(C)C#N | 2.670 |